Tautomers, computed (isolated molecules, 298.15 K, ±1.9 kJ/mol)

tautomer A: tautomer B | ΔH (A to B) (kJ/mol) | ΔG (A to B) (kJ/mol)
NC(C=C(O)O)C[N+](=O)[O-]: NC(CC(=O)O)C[N+](=O)[O-] | -91 | -91
NC(C=[N+]([O-])O)CC(=O)O: NC(CC(=O)O)C[N+](=O)[O-] | -48 | -47
NC(C=C(O)O)C=[N+]([O-])O: NC(CC(=O)O)C[N+](=O)[O-] | -138 | -139